Calculated enthalpies of homolysis (isolated molecules, 298.15 K, from a machine-learned potential, ±0.6 kcal/mol)

**O=S(=O)(NCCO)c1cccc(F)c1**

| bond | radicals formed | enthalpy of homolysis (kcal/mol) |
| --- | --- | --- |
| N-S | O=[S](=O)c1cccc(F)c1 + [NH]CCO | 74.6 |
| C-C | [CH2]NS(=O)(=O)c1cccc(F)c1 + [CH2]O | 83.9 |
| C-S | O=[S](=O)NCCO + Fc1c[c]ccc1 | 84.4 |
| C-N | [NH]S(=O)(=O)c1cccc(F)c1 + [CH2]CO | 91.8 |
| C-H | O=S(=O)(N[CH]CO)c1cccc(F)c1 + hydrogen atom, [H] | 94.8 |
| C-H | O=S(=O)(NC[CH]O)c1cccc(F)c1 + hydrogen atom, [H] | 95.2 |
| C-O | [CH2]CNS(=O)(=O)c1cccc(F)c1 + hydroxyl radical, [OH] | 96.2 |
| N-H | O=S(=O)([N]CCO)c1cccc(F)c1 + hydrogen atom, [H] | 101.9 |
| O-H | [O]CCNS(=O)(=O)c1cccc(F)c1 + hydrogen atom, [H] | 106.3 |
| C-H | O=S(=O)(NCCO)c1c[c]cc(F)c1 + hydrogen atom, [H] | 113.4 |
| C-H | O=S(=O)(NCCO)c1[c]ccc(F)c1 + hydrogen atom, [H] | 115.3 |
| C-H | O=S(=O)(NCCO)c1cc[c]c(F)c1 + hydrogen atom, [H] | 115.6 |
| C-H | O=S(=O)(NCCO)c1[c]c(F)ccc1 + hydrogen atom, [H] | 116.7 |
| C-F | O=S(=O)(NCCO)c1c[c]ccc1 + fluorine atom, [F] | 126.2 |

**O=S(=O)(NCCO)c1ccccc1**

| bond | radicals formed | enthalpy of homolysis (kcal/mol) |
| --- | --- | --- |
| N-S | O=[S](=O)c1ccccc1 + [NH]CCO | 74.3 |
| C-C | [CH2]NS(=O)(=O)c1ccccc1 + [CH2]O | 84.0 |
| C-S | O=[S](=O)NCCO + phenyl radical, [c]1ccccc1 | 85.2 |
| C-N | [NH]S(=O)(=O)c1ccccc1 + [CH2]CO | 91.6 |
| C-H | O=S(=O)(N[CH]CO)c1ccccc1 + hydrogen atom, [H] | 95.6 |
| C-H | O=S(=O)(NC[CH]O)c1ccccc1 + hydrogen atom, [H] | 95.6 |
| C-O | [CH2]CNS(=O)(=O)c1ccccc1 + hydroxyl radical, [OH] | 96.3 |
| N-H | O=S(=O)([N]CCO)c1ccccc1 + hydrogen atom, [H] | 101.1 |
| O-H | [O]CCNS(=O)(=O)c1ccccc1 + hydrogen atom, [H] | 106.4 |
| C-H | O=S(=O)(NCCO)c1cc[c]cc1 + hydrogen atom, [H] | 113.1 |
| C-H | O=S(=O)(NCCO)c1c[c]ccc1 + hydrogen atom, [H] | 113.4 |
| C-H | O=S(=O)(NCCO)c1[c]cccc1 + hydrogen atom, [H] | 114.5 |

**O=S(=O)(NCCc1ccccc1)c1ccccc1**

| bond | radicals formed | enthalpy of homolysis (kcal/mol) |
| --- | --- | --- |
| C-C | [CH2]NS(=O)(=O)c1ccccc1 + benzyl radical, [CH2]c1ccccc1 | 74.9 |
| N-S | O=[S](=O)c1ccccc1 + [NH]CCc1ccccc1 | 75.9 |
| C-S | O=[S](=O)NCCc1ccccc1 + phenyl radical, [c]1ccccc1 | 85.3 |
| C-H | O=S(=O)(NC[CH]c1ccccc1)c1ccccc1 + hydrogen atom, [H] | 89.8 |
| C-N | [NH]S(=O)(=O)c1ccccc1 + [CH2]Cc1ccccc1 | 91.9 |
| C-H | O=S(=O)(N[CH]Cc1ccccc1)c1ccccc1 + hydrogen atom, [H] | 95.1 |
| N-H | O=S(=O)([N]CCc1ccccc1)c1ccccc1 + hydrogen atom, [H] | 102.2 |
| C-C | [CH2]CNS(=O)(=O)c1ccccc1 + phenyl radical, [c]1ccccc1 | 104.9 |
| C-H | O=S(=O)(NCCc1[c]cccc1)c1ccccc1 + hydrogen atom, [H] | 112.3 |
| C-H | O=S(=O)(NCCc1c[c]ccc1)c1ccccc1 + hydrogen atom, [H] | 112.6 |
| C-H | O=S(=O)(NCCc1cc[c]cc1)c1ccccc1 + hydrogen atom, [H] | 113.0 |
| C-H | O=S(=O)(NCCc1ccccc1)c1c[c]ccc1 + hydrogen atom, [H] | 113.0 |
| C-H | O=S(=O)(NCCc1ccccc1)c1cc[c]cc1 + hydrogen atom, [H] | 113.0 |
| C-H | O=S(=O)(NCCc1ccccc1)c1[c]cccc1 + hydrogen atom, [H] | 114.3 |

**O=S(=O)(NCCl)c1cccc(-c2ccccc2)c1**

| bond | radicals formed | enthalpy of homolysis (kcal/mol) |
| --- | --- | --- |
| N-S | O=[S](=O)c1cccc(-c2ccccc2)c1 + [NH]CCl | 74.4 |
| C-Cl | [CH2]NS(=O)(=O)c1cccc(-c2ccccc2)c1 + chlorine atom, [Cl] | 80.7 |
| C-S | O=[S](=O)NCCl + [c]1cccc(-c2ccccc2)c1 | 86.4 |
| C-N | [NH]S(=O)(=O)c1cccc(-c2ccccc2)c1 + [CH2]Cl | 89.1 |
| C-H | O=S(=O)(N[CH]Cl)c1cccc(-c2ccccc2)c1 + hydrogen atom, [H] | 95.9 |
| N-H | O=S(=O)([N]CCl)c1cccc(-c2ccccc2)c1 + hydrogen atom, [H] | 105.4 |
| C-H | O=S(=O)(NCCl)c1cccc(-c2[c]cccc2)c1 + hydrogen atom, [H] | 112.6 |
| C-H | O=S(=O)(NCCl)c1cccc(-c2c[c]ccc2)c1 + hydrogen atom, [H] | 112.8 |
| C-H | O=S(=O)(NCCl)c1cc[c]c(-c2ccccc2)c1 + hydrogen atom, [H] | 113.0 |
| C-H | O=S(=O)(NCCl)c1cccc(-c2cc[c]cc2)c1 + hydrogen atom, [H] | 113.1 |
| C-H | O=S(=O)(NCCl)c1c[c]cc(-c2ccccc2)c1 + hydrogen atom, [H] | 113.2 |
| C-H | O=S(=O)(NCCl)c1[c]c(-c2ccccc2)ccc1 + hydrogen atom, [H] | 114.4 |
| C-H | O=S(=O)(NCCl)c1[c]ccc(-c2ccccc2)c1 + hydrogen atom, [H] | 114.8 |
| C-C | O=S(=O)(NCCl)c1c[c]ccc1 + phenyl radical, [c]1ccccc1 | 119.2 |